A relaxed molecule: computed positions (Å); atoms in no particular order

atom x y z
O1 2.69 -0.96 0.38
H2 -1.21 1.55 -3.27
O3 -0.87 2.15 -0.71
H4 -1.19 0.74 1.74
C5 1.69 -0.68 0.99
C6 -0.19 1.46 -2.91
H7 0.94 1.30 0.98
C8 0.63 0.33 0.58
H9 0.28 0.60 -3.36
C10 -0.22 1.38 -1.40
H11 0.35 2.36 -3.20
O12 -0.56 -1.22 3.57
H13 1.85 -1.85 2.73
N14 1.28 -1.22 2.19
C15 -1.49 -1.00 0.61
N16 0.53 0.40 -0.84
H17 1.16 -0.16 -1.39
C18 -2.19 -1.75 -0.02
C19 -0.62 -0.11 1.37
C20 -0.02 -0.90 2.55
H21 -2.82 -2.41 -0.57

Bonds of each atom but hydrogen, with their lengths:
O1: C5 1.20
O3: C10 1.22
C5: O1 1.20, C8 1.52, N14 1.38
C6: H2 1.09, H9 1.08, C10 1.51, H11 1.09
C8: C5 1.52, H7 1.09, N16 1.43, C19 1.54
C10: O3 1.22, C6 1.51, N16 1.36
O12: C20 1.20
N14: C5 1.38, H13 1.01, C20 1.39
C15: C18 1.20, C19 1.46
N16: C8 1.43, C10 1.36, H17 1.01
C18: C15 1.20, H21 1.07
C19: H4 1.09, C8 1.54, C15 1.46, C20 1.54
C20: O12 1.20, N14 1.39, C19 1.54

Double bonds: O1=C5, O3=C10, O12=C20
Triple bond: C15#C18

SMILES: C#C[C@H]1C(=O)NC(=O)[C@H]1NC(C)=O

Atoms in the order of the SMILES: C18, C15, C19, C20, O12, N14, C5, O1, C8, N16, C10, C6, O3